**Electron affinities of radicals, calculated (isolated molecules, 298.15 K, ±0.5 kcal/mol)**

radical: anion, electron affinity (kcal/mol)
[CH2]C(=O)CC(=O)N(C)C: [CH2-]C(=O)CC(=O)N(C)C, 49.7
CC(=O)[CH]C(=O)N(C)C: CC(=O)[CH-]C(=O)N(C)C, 58.6